**Enthalpies of isomers (computed, gas phase, 298.15 K, ±2 kJ/mol)**

C8H12O:

{"isomer": "C#CC1(O)CCCCC1", "enthalpy_above_the_lowest_of_these_kj_per_mol": 0}
{"isomer": "C=COCC(=C)C(=C)C", "enthalpy_above_the_lowest_of_these_kj_per_mol": 45}
{"isomer": "CCC1=C[C@@H]1CC(C)=O", "enthalpy_above_the_lowest_of_these_kj_per_mol": 80}

C11H13N3O3:

{"isomer": "CC(=O)NCNC(=O)c1cccc(C(N)=O)c1", "enthalpy_above_the_lowest_of_these_kj_per_mol": 0}
{"isomer": "CC(=O)Nc1cccc(C(=O)NCC(N)=O)c1", "enthalpy_above_the_lowest_of_these_kj_per_mol": 5}
{"isomer": "N#C/C=C\\c1cc(O[C@@]2(N)CCCOC2)no1", "enthalpy_above_the_lowest_of_these_kj_per_mol": 404}
{"isomer": "N#C[C@@](N)(CCCO)c1ccc([N+](=O)[O-])cc1", "enthalpy_above_the_lowest_of_these_kj_per_mol": 459}
{"isomer": "CN(C)C[C@@](O)(C#N)c1ccc([N+](=O)[O-])cc1", "enthalpy_above_the_lowest_of_these_kj_per_mol": 503}